Reaction energies, computed (gas phase, 298.15 K, from a machine-learned potential, ±0.5 kcal/mol):

reaction	heat of reaction (kcal/mol)
O=C=CC=CCO + hydrogen chloride, Cl -> O=C=CC(Cl)CCO	-12.0